Conformers, computed (isolated molecules, atoms numbered as in the SMILES, hydrogens last, ±0.4 kJ/mol):

**CN(C)c1ccccc1S(=O)(=O)N[C@H]1CNCc2onnc21**

| conformer | shape | energy above the lowest (kJ/mol) |
| --- | --- | --- |
| 1 | C1-N2-C4-C5 -94°; C8-C9-S10-O11 -11°; C9-S10-N13-C14 69°; S10-N13-C14-C15 92° | 0.00 |
| 2 | C1-N2-C4-C5 -35°; C8-C9-S10-O11 -121°; C9-S10-N13-C14 -72°; S10-N13-C14-C15 -76°; hydrogen bond N16-H···O12 2.02 Å | 1.70 |
| 3 | C1-N2-C4-C5 90°; C8-C9-S10-O11 -120°; C9-S10-N13-C14 -76°; S10-N13-C14-C15 -76° | 14.08 |
| 4 | C1-N2-C4-C5 -37°; C8-C9-S10-O11 5°; C9-S10-N13-C14 112°; S10-N13-C14-C15 79° | 15.75 |
| 5 | C1-N2-C4-C5 -36°; C8-C9-S10-O11 -119°; C9-S10-N13-C14 -77°; S10-N13-C14-C15 -75° | 16.18 |

**CC(C)[C@H](O)c1ccccc1/C=C/C1([N+](=O)[O-])CC1**

| conformer | shape | energy above the lowest (kJ/mol) |
| --- | --- | --- |
| 1 | C1-C2-C4-O5 178°; C2-C4-O5-H28 179°; C2-C4-C6-C7 -114°; C10-C11-C12-C13 35°; C12-C13-C14-N15 -124° | 0.00 |
| 2 | C1-C2-C4-O5 -178°; C2-C4-O5-H28 -176°; C2-C4-C6-C7 -104°; C10-C11-C12-C13 -30°; C12-C13-C14-N15 -123° | 3.00 |
| 3 | C1-C2-C4-O5 58°; C2-C4-O5-H28 173°; C2-C4-C6-C7 101°; C10-C11-C12-C13 -35°; C12-C13-C14-N15 121° | 3.08 |
| 4 | C1-C2-C4-O5 -179°; C2-C4-O5-H28 66°; C2-C4-C6-C7 -111°; C10-C11-C12-C13 36°; C12-C13-C14-N15 129° | 5.23 |
| 5 | C1-C2-C4-O5 -64°; C2-C4-O5-H28 66°; C2-C4-C6-C7 105°; C10-C11-C12-C13 120°; C12-C13-C14-N15 -119° | 9.23 |

**COC(=O)C[C@H](C)C[C@H](C)[C@@H]1CC[C@H]2CCNCN[C@H]2S1**

| conformer | shape | energy above the lowest (kJ/mol) |
| --- | --- | --- |
| 1 | C1-O2-C3-O4 -1°; O2-C3-C5-C6 -99°; C3-C5-C6-C7 66°; C5-C6-C8-C9 -54°; C6-C8-C9-C10 -59° | 0.00 |
| 2 | C1-O2-C3-O4 -1°; O2-C3-C5-C6 131°; C3-C5-C6-C7 -63°; C5-C6-C8-C9 -60°; C6-C8-C9-C10 -57° | 1.58 |
| 3 | C1-O2-C3-O4 -1°; O2-C3-C5-C6 153°; C3-C5-C6-C7 -64°; C5-C6-C8-C9 -59°; C6-C8-C9-C10 -52°; C9 on C11 equatorial; C15 on C14 equatorial; N19 on C20 axial | 3.45 |
| 4 | C1-O2-C3-O4 -1°; O2-C3-C5-C6 -66°; C3-C5-C6-C7 -55°; C5-C6-C8-C9 -58°; C6-C8-C9-C10 -58° | 4.34 |
| 5 | C1-O2-C3-O4 -1°; O2-C3-C5-C6 -60°; C3-C5-C6-C7 -57°; C5-C6-C8-C9 -60°; C6-C8-C9-C10 -134°; C9 on C11 equatorial; C15 on C14 equatorial; N19 on C20 axial | 8.04 |

**FC(F)c1nc2ccccc2nc1/N=C\c1ccncn1**

| conformer | shape | energy above the lowest (kJ/mol) |
| --- | --- | --- |
| 1 | F1-C2-C4-N5 -121°; N12-C13-N14-C15 -89°; N14-C15-C16-C17 173° | 0.00 |
| 2 | F1-C2-C4-N5 -119°; N12-C13-N14-C15 -87°; N14-C15-C16-C17 169° | 0.02 |
| 3 | F1-C2-C4-N5 -123°; N12-C13-N14-C15 -96°; N14-C15-C16-C17 25° | 2.87 |
| 4 | F1-C2-C4-N5 -11°; N12-C13-N14-C15 -61°; N14-C15-C16-C17 -38° | 2.97 |

**CO[C@]12[C@H](CCCC[C@]1(C#N)OC)CCO[C@@H]2CCO**

| conformer | shape | energy above the lowest (kJ/mol) |
| --- | --- | --- |
| 1 | C1-O2-C3-C4 68°; C8-C9-O12-C13 74°; O16-C17-C18-C19 150°; C17-C18-C19-O20 -60°; C18-C19-O20-H45 95° | 0.00 |
| 2 | C1-O2-C3-C4 -67°; C8-C9-O12-C13 59°; O16-C17-C18-C19 -30°; C17-C18-C19-O20 -177°; C18-C19-O20-H45 62°; O2 on C3 equatorial; C9 on C3 axial; C5 on C4 equatorial; C18 on C17 equatorial | 3.51 |
| 3 | C1-O2-C3-C4 -67°; C8-C9-O12-C13 63°; O16-C17-C18-C19 74°; C17-C18-C19-O20 -68°; C18-C19-O20-H45 28°; hydrogen bond O20-H···O16 1.97 Å | 6.26 |
| 4 | C1-O2-C3-C4 -69°; C8-C9-O12-C13 61°; O16-C17-C18-C19 76°; C17-C18-C19-O20 -179°; C18-C19-O20-H45 173° | 16.40 |
| 5 | C1-O2-C3-C4 -66°; C8-C9-O12-C13 -45°; O16-C17-C18-C19 71°; C17-C18-C19-O20 -70°; C18-C19-O20-H45 33°; hydrogen bond O20-H···O16 1.97 Å | 22.30 |

**CO[C@]12[C@@H](CCCC[C@]1(C#N)OC)CCO[C@@H]2CCO**

| conformer | shape | energy above the lowest (kJ/mol) |
| --- | --- | --- |
| 1 | C1-O2-C3-C4 -168°; C8-C9-O12-C13 67°; O16-C17-C18-C19 60°; C17-C18-C19-O20 -69°; C18-C19-O20-H45 54°; O2 on C3 axial; C9 on C3 equatorial; C5 on C4 equatorial; C18 on C17 axial; hydrogen bond O20-H···O16 2.03 Å | 0.00 |
| 2 | C1-O2-C3-C4 -166°; C8-C9-O12-C13 66°; O16-C17-C18-C19 67°; C17-C18-C19-O20 57°; C18-C19-O20-H45 48°; O2 on C3 axial; C9 on C3 equatorial; C5 on C4 equatorial; C18 on C17 axial | 5.51 |
| 3 | C1-O2-C3-C4 -167°; C8-C9-O12-C13 68°; O16-C17-C18-C19 143°; C17-C18-C19-O20 -57°; C18-C19-O20-H45 99°; O2 on C3 axial; C9 on C3 equatorial; C5 on C4 equatorial; C18 on C17 axial; hydrogen bond O20-H···N11 2.12 Å | 17.86 |
| 4 | C1-O2-C3-C4 -159°; C8-C9-O12-C13 63°; O16-C17-C18-C19 71°; C17-C18-C19-O20 67°; C18-C19-O20-H45 73° | 18.47 |
| 5 | C1-O2-C3-C4 -161°; C8-C9-O12-C13 63°; O16-C17-C18-C19 69°; C17-C18-C19-O20 -179°; C18-C19-O20-H45 68° | 22.08 |